Computed conformers (gas phase, atoms numbered as in the SMILES, hydrogens last, from a machine-learned potential, ±0.1 kcal/mol):

C[C@@H]1CC[C@H](C(F)(F)F)[C@@H](C(=O)O)C1

conformer,shape,ΔE (kcal/mol)
1,C4-C5-C6-F7 -63°; C5-C10-C11-O12 -2°; C10-C11-O13-H25 179°; C1 on C2 equatorial; C6 on C5 axial; C11 on C10 axial,0.00
2,C4-C5-C6-F7 -56°; C5-C10-C11-O12 31°; C10-C11-O13-H25 -177°,3.19
3,C4-C5-C6-F7 -176°; C5-C10-C11-O12 37°; C10-C11-O13-H25 -177°,3.49
4,C4-C5-C6-F7 -57°; C5-C10-C11-O12 -140°; C10-C11-O13-H25 178°,4.78
5,C4-C5-C6-F7 58°; C5-C10-C11-O12 3°; C10-C11-O13-H25 0°; C1 on C2 equatorial; C6 on C5 axial; C11 on C10 axial,4.95

C[C@@H]1CC[C@H](C(F)(F)F)[C@H](C(=O)O)C1

conformer,shape,ΔE (kcal/mol)
1,C4-C5-C6-F7 -63°; C5-C10-C11-O12 -122°; C10-C11-O13-H25 -179°; C1 on C2 equatorial; C6 on C5 axial; C11 on C10 equatorial,0.00
2,C4-C5-C6-F7 175°; C5-C10-C11-O12 66°; C10-C11-O13-H25 178°; C1 on C2 equatorial; C6 on C5 axial; C11 on C10 equatorial,0.88
3,C4-C5-C6-F7 178°; C5-C10-C11-O12 -72°; C10-C11-O13-H25 -178°,4.47
4,C4-C5-C6-F7 -65°; C5-C10-C11-O12 65°; C10-C11-O13-H25 2°; C1 on C2 equatorial; C6 on C5 axial; C11 on C10 equatorial,5.63
5,C4-C5-C6-F7 -64°; C5-C10-C11-O12 121°; C10-C11-O13-H25 -179°,5.88

C[C@@H]1CC[C@H](C2CC2)[C@H](Br)C1

conformer,shape,ΔE (kcal/mol)
1,C4-C5-C6-C7 -53°; C1 on C2 equatorial; C6 on C5 axial; Br10 on C9 equatorial,0.00
2,C4-C5-C6-C7 154°,0.78
3,C4-C5-C6-C7 87°,1.50
4,C4-C5-C6-C7 -40°,2.92
5,C4-C5-C6-C7 73°,2.96

C[C@@H]1CC[C@@H](O)[C@@H](C=O)C1

conformer,shape,ΔE (kcal/mol)
1,C4-C5-O6-H20 65°; C5-C7-C8-O9 -8°; C1 on C2 equatorial; O6 on C5 equatorial; C8 on C7 axial; hydrogen bond O6-H···O9 2.09 Å,0.00
2,C4-C5-O6-H20 -56°; C5-C7-C8-O9 133°; C1 on C2 equatorial; O6 on C5 equatorial; C8 on C7 axial,1.77
3,C4-C5-O6-H20 -168°; C5-C7-C8-O9 140°; C1 on C2 equatorial; O6 on C5 equatorial; C8 on C7 axial,2.36
4,C4-C5-O6-H20 -61°; C5-C7-C8-O9 139°; C1 on C2 axial; O6 on C5 axial; C8 on C7 equatorial,3.09

C[C@@H]1CC[C@H](O)[C@@H](C=O)C1

conformer,shape,ΔE (kcal/mol)
1,C4-C5-O6-H20 174°; C5-C7-C8-O9 -4°; C1 on C2 axial; O6 on C5 equatorial; C8 on C7 equatorial; hydrogen bond O6-H···O9 2.14 Å,0.00
2,C4-C5-O6-H20 54°; C5-C7-C8-O9 134°; C1 on C2 equatorial; O6 on C5 axial; C8 on C7 axial,1.99
3,C4-C5-O6-H20 170°; C5-C7-C8-O9 -7°; C1 on C2 equatorial; O6 on C5 axial; C8 on C7 axial,2.01
4,C4-C5-O6-H20 -48°; C5-C7-C8-O9 129°; C1 on C2 axial; O6 on C5 equatorial; C8 on C7 equatorial,3.21
5,C4-C5-O6-H20 171°; C5-C7-C8-O9 -14°,4.99

C[C@@H]1CC[C@H](O)[C@H](C=O)C1

conformer,shape,ΔE (kcal/mol)
1,C4-C5-O6-H20 176°; C5-C7-C8-O9 -7°; C1 on C2 equatorial; O6 on C5 axial; C8 on C7 equatorial; hydrogen bond O6-H···O9 2.11 Å,0.00
2,C4-C5-O6-H20 -61°; C5-C7-C8-O9 -133°; C1 on C2 equatorial; O6 on C5 axial; C8 on C7 equatorial,2.89
3,C4-C5-O6-H20 179°; C5-C7-C8-O9 6°; hydrogen bond O6-H···O9 2.02 Å,6.49
4,C4-C5-O6-H20 -64°; C5-C7-C8-O9 18°; hydrogen bond O6-H···O9 2.12 Å,7.02
5,C4-C5-O6-H20 175°; C5-C7-C8-O9 -9°; hydrogen bond O6-H···O9 2.13 Å,7.71